## Calculated conformers (gas phase, atoms numbered as in the SMILES, hydrogens last, from a machine-learned potential, ±0.4 kJ/mol)

### C=C[C@H]([N+](=O)[O-])[S@](C)=O

| conformer | shape | relative energy (kJ/mol) |
| --- | --- | --- |
| 1 | C1-C2-C3-N4 -153°; C2-C3-N4-O5 139°; C2-C3-S7-C8 45° | 0.0 |
| 2 | C1-C2-C3-N4 -126°; C2-C3-N4-O5 -41°; C2-C3-S7-C8 165° | 3.1 |
| 3 | C1-C2-C3-N4 -127°; C2-C3-N4-O5 -62°; C2-C3-S7-C8 -74° | 4.5 |
| 4 | C1-C2-C3-N4 55°; C2-C3-N4-O5 106°; C2-C3-S7-C8 -68° | 7.9 |
| 5 | C1-C2-C3-N4 119°; C2-C3-N4-O5 143°; C2-C3-S7-C8 178° | 14.8 |

### C=C[C@H]([N+](=O)[O-])[S@@](C)=O

| conformer | shape | relative energy (kJ/mol) |
| --- | --- | --- |
| 1 | C1-C2-C3-N4 -142°; C2-C3-N4-O5 -56°; C2-C3-S7-C8 174° | 0.0 |
| 2 | C1-C2-C3-N4 -150°; C2-C3-N4-O5 -42°; C2-C3-S7-C8 57° | 2.2 |
| 3 | C1-C2-C3-N4 -124°; C2-C3-N4-O5 -20°; C2-C3-S7-C8 -74° | 4.7 |
| 4 | C1-C2-C3-N4 4°; C2-C3-N4-O5 -74°; C2-C3-S7-C8 -178° | 4.7 |
| 5 | C1-C2-C3-N4 8°; C2-C3-N4-O5 -57°; C2-C3-S7-C8 65° | 9.3 |

### C=C[C@H](c1ccc(F)cc1)[S@](C)=O

| conformer | shape | relative energy (kJ/mol) |
| --- | --- | --- |
| 1 | C1-C2-C3-C4 -126°; C2-C3-C4-C5 -56°; C2-C3-S11-C12 176° | 0.0 |
| 2 | C1-C2-C3-C4 -9°; C2-C3-C4-C5 -61°; C2-C3-S11-C12 -178° | 1.6 |
| 3 | C1-C2-C3-C4 -118°; C2-C3-C4-C5 -20°; C2-C3-S11-C12 -66° | 4.7 |
| 4 | C1-C2-C3-C4 -20°; C2-C3-C4-C5 -41°; C2-C3-S11-C12 62° | 4.8 |